# Calculated heats of reaction (gas phase, 298.15 K, ±0.5 kcal/mol)

reaction: heat of reaction (kcal/mol)
Cc1nc(Cl)nc([N+](=O)[O-])n1 + water, O → Cc1ncnc(Cl)n1 + nitric acid, O[N+](=O)[O-]: 21.6
Cc1nc(Cl)nc(Cl)n1 + hydrogen chloride, Cl → Cc1ncnc(Cl)n1 + chlorine, ClCl: 29.5
ClCc1ncnc(Cl)n1 + hydrogen chloride, Cl → Cc1ncnc(Cl)n1 + chlorine, ClCl: 23.4
N#CC(O)CC=CO → O=CCC=CO + hydrogen cyanide, C#N: 13.0
CN=CCC=CO + water, O → O=CCC=CO + methylamine, CN: 2.6
O=CCC(O)CO → O=CCC=CO + water, O: 8.4
O=CC(Cl)C=CO + hydrogen chloride, Cl → O=CCC=CO + chlorine, ClCl: 26.1
O=C(O)CC=CO + water, O → O=CCC=CO + hydrogen peroxide, OO: 88.9
O=CCC(Br)C(O)Br → O=CCC=CO + bromine, BrBr: 27.0
O=CCC1CC=CCC1O → O=CCC=CO + 1,3-butadiene, C=CC=C: 38.0
O=CCCC(O)Cl → O=CCC=CO + hydrogen chloride, Cl: 14.5
OCC(O)CCCl → O=C(CO)CCCl + hydrogen, [H][H]: 15.0
CN=C(CO)CCCl + water, O → O=C(CO)CCCl + methylamine, CN: 1.0
N#CC(O)(CO)CCCl → O=C(CO)CCCl + hydrogen cyanide, C#N: 11.0
O=CC(=O)CCCl + hydrogen, [H][H] → O=C(CO)CCCl: -24.1
OCC(O)(O)CCCl → O=C(CO)CCCl + water, O: 7.5
O=C(CO)C(Cl)CCl + hydrogen chloride, Cl → O=C(CO)CCCl + chlorine, ClCl: 26.0
O=C(CO)CC(Cl)Cl + hydrogen chloride, Cl → O=C(CO)CCCl + chlorine, ClCl: 26.3
CC(=O)CO + chloroethane, CCCl → O=C(CO)CCCl + methane, C: -1.4
CSC(=O)C(Cl)Br + hydrogen chloride, Cl → CSC(=O)CBr + chlorine, ClCl: 24.1
CSC(=O)CCl + hydrogen bromide, Br → CSC(=O)CBr + hydrogen chloride, Cl: -2.9
CS(=O)C(=O)CBr + water, O → CSC(=O)CBr + hydrogen peroxide, OO: 40.6
bromomethane, CBr + CSC(C)=O → CSC(=O)CBr + methane, C: 0.7
O=C(CBr)SCCl + hydrogen chloride, Cl → CSC(=O)CBr + chlorine, ClCl: 24.4
bromoethane, CCBr + CSC=O → CSC(=O)CBr + methane, C: -4.9
CSC(=O)CN + hydrogen bromide, Br → CSC(=O)CBr + ammonia, N: -0.9
CSc1cc(Cl)c(Br)s1 + hydrogen chloride, Cl → CSc1ccc(Br)s1 + chlorine, ClCl: 26.9
ClCSc1ccc(Br)s1 + hydrogen chloride, Cl → CSc1ccc(Br)s1 + chlorine, ClCl: 27.0
CSc1sc(Br)cc1[N+](=O)[O-] + water, O → CSc1ccc(Br)s1 + nitric acid, O[N+](=O)[O-]: 25.7
CSc1ccc(Cl)s1 + hydrogen bromide, Br → CSc1ccc(Br)s1 + hydrogen chloride, Cl: -1.7
CS(=O)c1ccc(Br)s1 + water, O → CSc1ccc(Br)s1 + hydrogen peroxide, OO: 48.4
CSc1cc([N+](=O)[O-])c(Br)s1 + water, O → CSc1ccc(Br)s1 + nitric acid, O[N+](=O)[O-]: 24.4
CSc1sc(Br)cc1Cl + hydrogen chloride, Cl → CSc1ccc(Br)s1 + chlorine, ClCl: 27.6
ethane, CC + CC(=O)SCOC=O → CC(=O)OCSC(C)=O + methane, C: -11.5
acetic acid, CC(=O)O + CC(=O)SCO → CC(=O)OCSC(C)=O + water, O: -0.4
CC(=O)OCSC(=O)CCl + hydrogen chloride, Cl → CC(=O)OCSC(C)=O + chlorine, ClCl: 22.6
ethane, CC + CC(=O)OCSC=O → CC(=O)OCSC(C)=O + methane, C: -11.8
CC(=O)OC(Cl)SC(C)=O + hydrogen chloride, Cl → CC(=O)OCSC(C)=O + chlorine, ClCl: 25.5
CC(=O)OCS(=O)C(C)=O + water, O → CC(=O)OCSC(C)=O + hydrogen peroxide, OO: 40.7
CCc1nc(C(C)Cl)ns1 → C=Cc1nsc(CC)n1 + hydrogen chloride, Cl: 12.9
CCc1nc(C(Br)CBr)ns1 → C=Cc1nsc(CC)n1 + bromine, BrBr: 25.7
CCc1nc(CCBr)ns1 → C=Cc1nsc(CC)n1 + hydrogen bromide, Br: 15.2
C=Cc1nsc(C(C)Cl)n1 + hydrogen chloride, Cl → C=Cc1nsc(CC)n1 + chlorine, ClCl: 28.7
CCc1nc(CCCl)ns1 → C=Cc1nsc(CC)n1 + hydrogen chloride, Cl: 12.9
C=Cc1nsc(CCCl)n1 + hydrogen chloride, Cl → C=Cc1nsc(CC)n1 + chlorine, ClCl: 27.8
CCc1nc(C(C)O)ns1 → C=Cc1nsc(CC)n1 + water, O: 10.1
CCc1nsc(CC)n1 → C=Cc1nsc(CC)n1 + hydrogen, [H][H]: 28.6
acetyl chloride, CC(=O)Cl + chloromethane, CCl → O=C(Cl)CCl + methane, C: 1.5
chloroethane, CCCl + O=CCl → O=C(Cl)CCl + methane, C: -5.0
O=C(O)CCl + hydrogen chloride, Cl → O=C(Cl)CCl + water, O: 9.4
O=C(Cl)CO + hydrogen chloride, Cl → O=C(Cl)CCl + water, O: -1.7
O=C(Cl)C(Cl)Cl + hydrogen chloride, Cl → O=C(Cl)CCl + chlorine, ClCl: 22.1
Nc1nnno1 + 2 water, O → O=[N+]([O-])c1nnno1 + 3 hydrogen, [H][H]: 136.4
N[N+](=O)[O-] + O=C(O)NO → O=C(NO)N[N+](=O)[O-] + water, O: 4.0
hydroxylamine, NO + O=C(O)N[N+](=O)[O-] → O=C(NO)N[N+](=O)[O-] + water, O: -2.8
NC(=O)CC(Cl)CF + hydrogen chloride, Cl → NC(=O)CCCF + chlorine, ClCl: 28.8
CCC(N)=O + CCF → NC(=O)CCCF + methane, C: -3.5
NC(=O)CCC(F)Cl + hydrogen chloride, Cl → NC(=O)CCCF + chlorine, ClCl: 31.6
CCCCF + formamide, NC=O → NC(=O)CCCF + methane, C: -9.7
ammonia, N + O=C(O)CCCF → NC(=O)CCCF + water, O: -0.9
OCCC1CN1 → C=CC1CN1 + water, O: 10.6
C=CC1(Cl)CN1 + hydrogen chloride, Cl → C=CC1CN1 + chlorine, ClCl: 28.6
CC(O)C1CN1 → C=CC1CN1 + water, O: 14.1
CC(Br)C1CN1 → C=CC1CN1 + hydrogen bromide, Br: 18.7
CC(Cl)C1CN1 → C=CC1CN1 + hydrogen chloride, Cl: 17.7
BrCC(Br)C1CN1 → C=CC1CN1 + bromine, BrBr: 28.7
ClCCC1CN1 → C=CC1CN1 + hydrogen chloride, Cl: 15.3
CCC1CN1 → C=CC1CN1 + hydrogen, [H][H]: 30.1